Electron affinities of radicals (computed, gas phase, 298.15 K, from a machine-learned potential, ±2 kJ/mol)

| radical | anion | electron affinity (kJ/mol) |
| --- | --- | --- |
| [CH2]S(=O)(=O)N1CCN(CN)CC1 | [CH2-]S(=O)(=O)N1CCN(CN)CC1 | 222.7 |
| CS(=O)(=O)N1CCN(C[NH])CC1 | CS(=O)(=O)N1CCN(C[NH-])CC1 | 139.1 |
| O=C(OCC(F)(F)F)[C](O)Br | O=C(OCC(F)(F)F)[C-](O)Br | 195.3 |
| [S]CSCC1CC1 | [S-]CSCC1CC1 | 233.6 |
| [O]C(=O)C=CCC(F)(F)F | O=C([O-])C=CCC(F)(F)F | 365.6 |
| [CH2]C(=O)C1(N)CSC1C=O | [CH2-]C(=O)C1(N)CSC1C=O | 249.0 |
| CC(=O)C1(N)CS[C]1C=O | CC(=O)C1(N)CS[C-]1C=O | 200.2 |
| [NH]c1ccc(C=COc2ccccc2)cc1 | [NH-]c1ccc(C=COc2ccccc2)cc1 | 176.7 |
| [CH2]S(=O)(=O)C(=O)C=CC(O)C(C)C | [CH2-]S(=O)(=O)C(=O)C=CC(O)C(C)C | 267.2 |
| CC(=O)C=C([O])CC(C)=O | CC(=O)C=C([O-])CC(C)=O | 311.0 |
| CC(=O)[CH]C(O)=CC(C)=O | CC(=O)C=C(O)[CH-]C(C)=O | 276.2 |